Geometry of CSC[C@H](C)N1CO[C@@H]2CC[C@](S)(C(=O)O)N[C@]21C(=O)O, C12H20N2O5S2 (computed, isolated molecules, Å, at the energy minimum)

41
CSC[C@H](C)N1CO[C@@H]2CC[C@](S)(C(=O)O)N[C@]21C(=O)O C12H20N2O5S2
C -2.2204 -2.3622 1.7332
S -2.0162 -3.4083 0.2793
C -0.6941 -2.5049 -0.5525
C -1.1835 -1.2724 -1.3189
C -1.8729 -1.7260 -2.5976
N -0.0387 -0.4206 -1.6455
C -0.2860 0.6072 -2.6784
O 0.6359 1.6384 -2.4202
C 0.5593 1.7398 -1.0205
C 1.5451 2.6400 -0.3256
C 1.6480 2.1645 1.1416
C 0.4086 1.3820 1.6298
S -0.9558 2.6170 1.8706
C 0.6584 0.7930 3.0136
O 0.3040 -0.3063 3.3516
O 1.3095 1.6375 3.8242
N -0.0174 0.2849 0.7624
C 0.6226 0.2949 -0.5339
C 2.0200 -0.3333 -0.4445
O 2.3483 -1.0966 0.4305
O 2.8325 0.0140 -1.4504
H -3.0313 -2.7913 2.3171
H -1.3138 -2.3511 2.3348
H -2.4844 -1.3447 1.4533
H 0.0711 -2.2645 0.1840
H -0.2368 -3.2009 -1.2573
H -1.9050 -0.7264 -0.6977
H -1.1499 -2.2013 -3.2619
H -2.3490 -0.9042 -3.1288
H -2.6448 -2.4501 -2.3436
H -0.1053 0.2204 -3.6768
H -1.3108 1.0017 -2.6034
H -0.4536 2.0635 -0.7513
H 1.2054 3.6722 -0.3782
H 2.5206 2.5760 -0.8038
H 2.5067 1.5018 1.2588
H 1.8132 3.0042 1.8123
H -1.9211 1.6914 1.8792
H 1.3807 1.1940 4.6790
H 0.1553 -0.5793 1.2635
H 3.6456 -0.4939 -1.3279

Rotational constants (GHz): 0.330, 0.249, 0.190